Bond dissociation enthalpy by substituent (computed, isolated molecules, 298.15 K, ±0.5 kcal/mol)

| substituent | molecule | product | bond dissociation enthalpy (kcal/mol) |
| --- | --- | --- | --- |
| 4-aminophenyl | Nc1ccc(CC(CC(=O)O)C(=O)O)cc1 | [CH2]c1ccc(N)cc1 + O=C(O)[CH]CC(=O)O | 71.9 |
| dimethylamino | CN(C)CC(CC(=O)O)C(=O)O | [CH2]N(C)C + O=C(O)[CH]CC(=O)O | 77.7 |
| carboxy | O=C(O)CC(CC(=O)O)C(=O)O | [CH2]C(=O)O + O=C(O)[CH]CC(=O)O | 79.8 |
| dihydroxyboryl | O=C(O)CC(CB(O)O)C(=O)O | O=C(O)[CH]CC(=O)O + [CH2]B(O)O | 80.3 |
| allyl | C=CCCC(CC(=O)O)C(=O)O | [CH2]CC=C + O=C(O)[CH]CC(=O)O | 83.7 |
| H | CC(CC(=O)O)C(=O)O | [CH3] + O=C(O)[CH]CC(=O)O | 84.5 |
| fluoro | O=C(O)CC(CF)C(=O)O | O=C(O)[CH]CC(=O)O + [CH2]F | 85.3 |

| substituent | molecule | product | bond dissociation enthalpy (kcal/mol) |
| --- | --- | --- | --- |
| amino | CN(Cc1ccccc1)C(=O)CN | [CH2]N(Cc1ccccc1)C(=O)CN + [H] | 92.6 |
| acetyl | CC(=O)CC(=O)N(C)Cc1ccccc1 | [CH2]N(Cc1ccccc1)C(=O)CC(C)=O + [H] | 92.8 |
| mercapto | CN(Cc1ccccc1)C(=O)CS | [CH2]N(Cc1ccccc1)C(=O)CS + [H] | 93.0 |
| bromo | CN(Cc1ccccc1)C(=O)CBr | [CH2]N(Cc1ccccc1)C(=O)CBr + [H] | 93.2 |
| chloro | CN(Cc1ccccc1)C(=O)CCl | [CH2]N(Cc1ccccc1)C(=O)CCl + [H] | 93.4 |
| carbamoyl | CN(Cc1ccccc1)C(=O)CC(N)=O | [CH2]N(Cc1ccccc1)C(=O)CC(N)=O + [H] | 93.6 |
| methoxycarbonyl | COC(=O)CC(=O)N(C)Cc1ccccc1 | [CH2]N(Cc1ccccc1)C(=O)CC(=O)OC + [H] | 93.9 |
| fluoro | CN(Cc1ccccc1)C(=O)CF | [CH2]N(Cc1ccccc1)C(=O)CF + [H] | 93.9 |

| substituent | molecule | product | bond dissociation enthalpy (kcal/mol) |
| --- | --- | --- | --- |
| methyl | CC(O)C(=O)OCC(N)=O | CC(O)[C]=O + NC(=O)C[O] | 98.7 |
| formyl | NC(=O)COC(=O)C(O)C=O | NC(=O)C[O] + O=[C]C(O)C=O | 99.5 |
| fluoro | NC(=O)COC(=O)C(O)F | NC(=O)C[O] + O=[C]C(O)F | 100.1 |
| trifluoromethyl | NC(=O)COC(=O)C(O)C(F)(F)F | NC(=O)C[O] + O=[C]C(O)C(F)(F)F | 100.4 |
| benzyl | NC(=O)COC(=O)C(O)Cc1ccccc1 | NC(=O)C[O] + O=[C]C(O)Cc1ccccc1 | 101.0 |
| cyano | N#CC(O)C(=O)OCC(N)=O | N#CC(O)[C]=O + NC(=O)C[O] | 101.5 |
| methoxy | COC(O)C(=O)OCC(N)=O | COC(O)[C]=O + NC(=O)C[O] | 101.5 |
| hydroxymethyl | NC(=O)COC(=O)C(O)CO | NC(=O)C[O] + O=[C]C(O)CO | 103.1 |